Conformers of C#CC[C@@H](O)/C=C/C(=O)Cl, calculated (gas phase, atoms numbered as in the SMILES, hydrogens last, ±0.4 kJ/mol)

| conformer | shape | energy above the lowest (kJ/mol) |
| --- | --- | --- |
| 1 | C2-C3-C4-O5 58°; C3-C4-O5-H15 -53°; C3-C4-C6-C7 -120°; C6-C7-C8-O9 -179° | 0.0 |
| 2 | C2-C3-C4-O5 59°; C3-C4-O5-H15 -53°; C3-C4-C6-C7 -120°; C6-C7-C8-O9 1° | 1.2 |
| 3 | C2-C3-C4-O5 -59°; C3-C4-O5-H15 51°; C3-C4-C6-C7 -129°; C6-C7-C8-O9 179° | 1.9 |
| 4 | C2-C3-C4-O5 -58°; C3-C4-O5-H15 50°; C3-C4-C6-C7 -128°; C6-C7-C8-O9 -1° | 3.2 |
| 5 | C2-C3-C4-O5 175°; C3-C4-O5-H15 179°; C3-C4-C6-C7 117°; C6-C7-C8-O9 179° | 7.2 |